## Vibrations, calculated (gas phase, harmonic)

### CO[C@@H]1CC(=O)N(C(=O)O)C1, C6H9NO4

Harmonic vibrations (cm^-1): 55, 88, 115, 130, 192, 232, 254, 304, 356, 395, 483, 490, 571, 608, 693, 754, 784, 816, 846, 864, 904, 969, 1047, 1059, 1081, 1149, 1185, 1187, 1195, 1219, 1267, 1285, 1304, 1329, 1343, 1388, 1433, 1452, 1484, 1503, 1507, 1515, 1522, 1759, 1852, 3008, 3040, 3066, 3071, 3076, 3146, 3154, 3157, 3359
Zero-point energy: 419.0 kJ/mol
Entropy at 298.15 K (vibrations below 60 cm^-1 counted as 60): 416.0 J/(mol K)
Rotational constants (GHz): 1.828, 0.840, 0.650

### CO[C@@H]1CC(=O)N(C(C)(C)C)C1, C9H17NO2

Harmonic vibrations (cm^-1): 45, 78, 106, 114, 173, 186, 217, 237, 268, 271, 286, 321, 339, 363, 408, 433, 452, 471, 532, 567, 616, 645, 755, 837, 896, 940, 945, 948, 967, 1002, 1031, 1055, 1060, 1082, 1140, 1170, 1180, 1190, 1196, 1220, 1260, 1264, 1272, 1275, 1289, 1315, 1369, 1395, 1399, 1402, 1428, 1440, 1470, 1480, 1485, 1497, 1501, 1503, 1506, 1516, 1517, 1533, 1538, 1758, 2996, 3002, 3017, 3034, 3038, 3043, 3056, 3063, 3107, 3111, 3119, 3123, 3127, 3136, 3138, 3146, 3164
Zero-point energy: 673.3 kJ/mol
Entropy at 298.15 K (vibrations below 60 cm^-1 counted as 60): 465.4 J/(mol K)
Rotational constants (GHz): 1.783, 0.573, 0.489